Bonds broken and formed, computed (gas phase, 298.15 K, bond dissociation enthalpies in kJ/mol, ±1.9 kJ/mol)

CC#CCSC + C → CC#CC + CSC; broken C-C in CC#CCSC 484.1, C-H in C 438.0; formed C-C in CC#CC 523.6, C-H in CSC 391.1; ΔH 922.1 - 914.7 = 7.4 kJ/mol

C[N+]([O-])=CC=O + CCl → CC=O + C[N+]([O-])=CCl; broken C-C in C[N+]([O-])=CC=O 420.7, C-Cl in CCl 349.7; formed C-C in CC=O 353.0, C-Cl in C[N+]([O-])=CCl 402.5; ΔH 770.4 - 755.5 = 14.9 kJ/mol